**Conformers, calculated (isolated molecules, atoms numbered as in the SMILES, hydrogens last, ±0.4 kJ/mol)**

COCC[C@H](Cl)CN:

| conformer | shape | energy above the lowest (kJ/mol) |
| --- | --- | --- |
| 1 | C1-O2-C3-C4 178°; O2-C3-C4-C5 -61°; C3-C4-C5-Cl6 -64°; C4-C5-C7-N8 -175°; C5-C7-N8-H19 177° | 0.00 |
| 2 | C1-O2-C3-C4 -179°; O2-C3-C4-C5 77°; C3-C4-C5-Cl6 68°; C4-C5-C7-N8 -58°; C5-C7-N8-H19 85°; hydrogen bond N8-H···O2 2.28 Å | 0.09 |
| 3 | C1-O2-C3-C4 179°; O2-C3-C4-C5 54°; C3-C4-C5-Cl6 177°; C4-C5-C7-N8 52°; C5-C7-N8-H19 -178° | 1.06 |
| 4 | C1-O2-C3-C4 178°; O2-C3-C4-C5 -61°; C3-C4-C5-Cl6 -66°; C4-C5-C7-N8 -66°; C5-C7-N8-H19 63° | 3.35 |
| 5 | C1-O2-C3-C4 -178°; O2-C3-C4-C5 -174°; C3-C4-C5-Cl6 -62°; C4-C5-C7-N8 -174°; C5-C7-N8-H19 177° | 4.29 |

C#CC[C@H](C=O)C[C@H]1CO1:

| conformer | shape | energy above the lowest (kJ/mol) |
| --- | --- | --- |
| 1 | C2-C3-C4-C5 -173°; C3-C4-C5-O6 -4°; C3-C4-C7-C8 -168°; C4-C7-C8-C9 -147° | 0.00 |
| 2 | C2-C3-C4-C5 -64°; C3-C4-C5-O6 -134°; C3-C4-C7-C8 55°; C4-C7-C8-C9 -147° | 0.38 |
| 3 | C2-C3-C4-C5 69°; C3-C4-C5-O6 -134°; C3-C4-C7-C8 -57°; C4-C7-C8-C9 -132° | 0.52 |
| 4 | C2-C3-C4-C5 -166°; C3-C4-C5-O6 -136°; C3-C4-C7-C8 62°; C4-C7-C8-C9 -145° | 2.52 |
| 5 | C2-C3-C4-C5 179°; C3-C4-C5-O6 -1°; C3-C4-C7-C8 55°; C4-C7-C8-C9 87° | 2.69 |

C#CC[C@H](C=O)C[C@@H]1CO1:

| conformer | shape | energy above the lowest (kJ/mol) |
| --- | --- | --- |
| 1 | C2-C3-C4-C5 -179°; C3-C4-C5-O6 10°; C3-C4-C7-C8 56°; C4-C7-C8-C9 136° | 0.00 |
| 2 | C2-C3-C4-C5 67°; C3-C4-C5-O6 -127°; C3-C4-C7-C8 -165°; C4-C7-C8-C9 139° | 0.80 |
| 3 | C2-C3-C4-C5 -177°; C3-C4-C5-O6 -1°; C3-C4-C7-C8 58°; C4-C7-C8-C9 -99° | 1.18 |
| 4 | C2-C3-C4-C5 61°; C3-C4-C5-O6 -140°; C3-C4-C7-C8 -71°; C4-C7-C8-C9 144° | 1.30 |
| 5 | C2-C3-C4-C5 -60°; C3-C4-C5-O6 -118°; C3-C4-C7-C8 -169°; C4-C7-C8-C9 137° | 1.86 |

ClC/C=N/CCCl:

| conformer | shape | energy above the lowest (kJ/mol) |
| --- | --- | --- |
| 1 | Cl1-C2-C3-N4 -125°; C3-N4-C5-C6 113°; N4-C5-C6-Cl7 -69° | 0.00 |
| 2 | Cl1-C2-C3-N4 127°; C3-N4-C5-C6 115°; N4-C5-C6-Cl7 -70° | 1.97 |
| 3 | Cl1-C2-C3-N4 -125°; C3-N4-C5-C6 -124°; N4-C5-C6-Cl7 -178° | 3.13 |

Cc1nc(CO)ccc1C(=O)OCF:

| conformer | shape | energy above the lowest (kJ/mol) |
| --- | --- | --- |
| 1 | N3-C4-C5-O6 -2°; C4-C5-O6-H20 2°; C8-C9-C10-O11 176°; C9-C10-O12-C13 177°; C10-O12-C13-F14 -83°; hydrogen bond O6-H···N3 1.98 Å | 0.00 |
| 2 | N3-C4-C5-O6 -1°; C4-C5-O6-H20 1°; C8-C9-C10-O11 -17°; C9-C10-O12-C13 178°; C10-O12-C13-F14 -84°; hydrogen bond O6-H···N3 1.98 Å | 4.44 |
| 3 | N3-C4-C5-O6 -180°; C4-C5-O6-H20 -179°; C8-C9-C10-O11 -170°; C9-C10-O12-C13 178°; C10-O12-C13-F14 -83° | 7.38 |

CO[C@](O)(CCCO)c1ccc(C)cc1:

| conformer | shape | energy above the lowest (kJ/mol) |
| --- | --- | --- |
| 1 | C1-O2-C3-O4 -62°; O2-C3-O4-H19 -59°; O2-C3-C5-C6 83°; C3-C5-C6-C7 -62°; C5-C6-C7-O8 67°; hydrogen bond O4-H···O8 2.05 Å; hydrogen bond O8-H···O2 1.88 Å | 0.00 |
| 2 | C1-O2-C3-O4 -54°; O2-C3-O4-H19 -69°; O2-C3-C5-C6 54°; C3-C5-C6-C7 80°; C5-C6-C7-O8 -76°; hydrogen bond O4-H···O8 1.77 Å | 6.17 |
| 3 | C1-O2-C3-O4 -56°; O2-C3-O4-H19 -92°; O2-C3-C5-C6 42°; C3-C5-C6-C7 49°; C5-C6-C7-O8 47°; hydrogen bond O4-H···O8 1.85 Å | 9.67 |
| 4 | C1-O2-C3-O4 -56°; O2-C3-O4-H19 -96°; O2-C3-C5-C6 171°; C3-C5-C6-C7 -108°; C5-C6-C7-O8 59°; hydrogen bond O4-H···O8 1.89 Å | 10.43 |
| 5 | C1-O2-C3-O4 -52°; O2-C3-O4-H19 86°; O2-C3-C5-C6 76°; C3-C5-C6-C7 -56°; C5-C6-C7-O8 -51°; hydrogen bond O8-H···O2 2.03 Å | 13.18 |